Computed conformers of CC[C@H]1CC[C@H](C(C)C)C[C@H]1C(=O)O (isolated molecules, atoms numbered as in the SMILES, hydrogens last, ±0.1 kcal/mol)

| conformer | shape | relative energy (kcal/mol) |
| --- | --- | --- |
| 1 | C1-C2-C3-C4 178°; C5-C6-C7-C8 -70°; C10-C11-C12-O13 97°; C11-C12-O14-H36 177°; C2 on C3 equatorial; C7 on C6 equatorial; C12 on C11 axial | 0.00 |
| 2 | C1-C2-C3-C4 66°; C5-C6-C7-C8 178°; C10-C11-C12-O13 102°; C11-C12-O14-H36 177°; C2 on C3 equatorial; C7 on C6 equatorial; C12 on C11 axial | 0.29 |
| 3 | C1-C2-C3-C4 175°; C5-C6-C7-C8 57°; C10-C11-C12-O13 -117°; C11-C12-O14-H36 -180°; C2 on C3 equatorial; C7 on C6 equatorial; C12 on C11 axial | 1.17 |
| 4 | C1-C2-C3-C4 61°; C5-C6-C7-C8 -179°; C10-C11-C12-O13 7°; C11-C12-O14-H36 -179°; C2 on C3 axial; C7 on C6 axial; C12 on C11 equatorial | 1.61 |
| 5 | C1-C2-C3-C4 66°; C5-C6-C7-C8 57°; C10-C11-C12-O13 -118°; C11-C12-O14-H36 -180°; C2 on C3 equatorial; C7 on C6 equatorial; C12 on C11 axial | 1.68 |